# Calculated electron affinities of radicals (isolated molecules, 298.15 K, machine-learned potential, ±0.02 eV)

radical: anion; electron affinity (eV)
N#C[CH]CCCCBr: N#C[CH-]CCCCBr; 1.665
C=C(C)C(C[O])CCC: C=C(C)C(C[O-])CCC; 2.088
[O]C(=O)c1nccs1: O=C([O-])c1nccs1; 3.941